Reaction thermochemistry (calculated, isolated molecules, 298.15 K, machine-learned potential, ±3 kJ/mol)

reaction	reaction enthalpy (kJ/mol)	Gibbs energy of reaction (kJ/mol)
C=C(C)C(=O)C(=O)C(=O)OC + C#N (hydrogen cyanide) ⇌ C=C(C)C(O)(C#N)C(=O)C(=O)OC	-46.3	1.8
C=C(C)C(=O)C(=O)C(=O)OC + Br (hydrogen bromide) ⇌ COC(=O)C(=O)C(=O)C(C)(C)Br	-62.2	-14.4
C=C(C)C(=O)C(=O)C(C)C + O (water) ⇌ C=C(C)C(O)(O)C(=O)C(C)C	-30.8	18.8
C=C(C)C(=O)C(=O)C(C)C + NO (hydroxylamine) ⇌ C=C(C)C(=O)C(=NO)C(C)C + O (water)	-48.9	-40.7
C=C(C)C(=O)C(=O)c1ccc(C(F)(F)F)cc1 + NO (hydroxylamine) ⇌ C=C(C)C(=O)C(=NO)c1ccc(C(F)(F)F)cc1 + O (water)	-44.0	-36.8
C=C(C)C(=O)C(=O)c1ccc(C(F)(F)F)cc1 + [H][H] (hydrogen) ⇌ CC(C)C(=O)C(=O)c1ccc(C(F)(F)F)cc1	-117.3	-81.0